# Calculated conformers (isolated molecules, atoms numbered as in the SMILES, hydrogens last, ±0.1 kcal/mol)

## CCO[C@@H]1C[C@@H](C(C)(C)CF)S[C@@H]2[C@H](C)CCC[C@@H]2[C@]1(C)OC

| conformer | shape | energy above the lowest (kcal/mol) |
| --- | --- | --- |
| 1 | C1-C2-O3-C4 165°; C2-O3-C4-C5 -146°; C5-C6-C7-C8 72°; C6-C7-C10-F11 178°; C19-C20-O22-C23 62°; S12 on C13 axial; C15 on C14 equatorial; C20 on C19 equatorial | 0.00 |
| 2 | C1-C2-O3-C4 168°; C2-O3-C4-C5 -148°; C5-C6-C7-C8 -168°; C6-C7-C10-F11 78°; C19-C20-O22-C23 163°; S12 on C13 axial; C15 on C14 equatorial; C20 on C19 equatorial | 0.71 |
| 3 | C1-C2-O3-C4 180°; C2-O3-C4-C5 -76°; C5-C6-C7-C8 179°; C6-C7-C10-F11 -71°; C19-C20-O22-C23 -177°; S12 on C13 axial; C15 on C14 equatorial; C20 on C19 equatorial | 0.77 |
| 4 | C1-C2-O3-C4 77°; C2-O3-C4-C5 -126°; C5-C6-C7-C8 70°; C6-C7-C10-F11 177°; C19-C20-O22-C23 159°; S12 on C13 axial; C15 on C14 equatorial; C20 on C19 equatorial | 1.66 |
| 5 | C1-C2-O3-C4 -83°; C2-O3-C4-C5 -90°; C5-C6-C7-C8 71°; C6-C7-C10-F11 78°; C19-C20-O22-C23 167°; S12 on C13 axial; C15 on C14 equatorial; C20 on C19 equatorial | 1.89 |

## CCO[C@@H]1C[C@@H](C(C)(C)CF)S[C@H]2[C@H](C)CCC[C@H]2[C@@]1(C)OC

| conformer | shape | energy above the lowest (kcal/mol) |
| --- | --- | --- |
| 1 | C1-C2-O3-C4 -173°; C2-O3-C4-C5 -68°; C5-C6-C7-C8 64°; C6-C7-C10-F11 -172°; C19-C20-O22-C23 -164°; S12 on C13 axial; C15 on C14 axial; C20 on C19 equatorial | 0.00 |
| 2 | C1-C2-O3-C4 71°; C2-O3-C4-C5 -105°; C5-C6-C7-C8 -172°; C6-C7-C10-F11 -178°; C19-C20-O22-C23 -165°; S12 on C13 axial; C15 on C14 axial; C20 on C19 equatorial | 1.12 |
| 3 | C1-C2-O3-C4 180°; C2-O3-C4-C5 -135°; C5-C6-C7-C8 73°; C6-C7-C10-F11 58°; C19-C20-O22-C23 -151° | 1.47 |
| 4 | C1-C2-O3-C4 79°; C2-O3-C4-C5 -133°; C5-C6-C7-C8 -165°; C6-C7-C10-F11 -65°; C19-C20-O22-C23 -152° | 3.74 |

## CCO[C@@H]1C[C@@H](C(C)=O)CN1

| conformer | shape | energy above the lowest (kcal/mol) |
| --- | --- | --- |
| 1 | C1-C2-O3-C4 -177°; C2-O3-C4-C5 -175°; C5-C6-C7-C8 -155° | 0.00 |
| 2 | C1-C2-O3-C4 76°; C2-O3-C4-C5 -179°; C5-C6-C7-C8 -155° | 1.12 |
| 3 | C1-C2-O3-C4 80°; C2-O3-C4-C5 -178°; C5-C6-C7-C8 -84° | 1.48 |
| 4 | C1-C2-O3-C4 -179°; C2-O3-C4-C5 -83°; C5-C6-C7-C8 -167° | 1.71 |
| 5 | C1-C2-O3-C4 -104°; C2-O3-C4-C5 179°; C5-C6-C7-C8 -83° | 2.04 |

## CCO[C@@H]1C[C@H]([C@@H](C)c2ccnc(CC(=O)c3nnno3)n2)N1

| conformer | shape | energy above the lowest (kcal/mol) |
| --- | --- | --- |
| 1 | C1-C2-O3-C4 179°; C2-O3-C4-C5 173°; C5-C6-C7-C8 71°; C6-C7-C9-C10 108°; N12-C13-C14-C15 -22° | 0.00 |
| 2 | C1-C2-O3-C4 106°; C2-O3-C4-C5 61°; C5-C6-C7-C8 70°; C6-C7-C9-C10 110°; N12-C13-C14-C15 174° | 0.71 |
| 3 | C1-C2-O3-C4 180°; C2-O3-C4-C5 178°; C5-C6-C7-C8 78°; C6-C7-C9-C10 110°; N12-C13-C14-C15 177° | 1.81 |
| 4 | C1-C2-O3-C4 178°; C2-O3-C4-C5 -78°; C5-C6-C7-C8 -166°; C6-C7-C9-C10 -66°; N12-C13-C14-C15 -13° | 2.20 |
| 5 | C1-C2-O3-C4 179°; C2-O3-C4-C5 176°; C5-C6-C7-C8 78°; C6-C7-C9-C10 109°; N12-C13-C14-C15 99° | 3.83 |

## CCO[C@@H]1C[C@H]([C@H](C)c2ccnc(CC(=O)c3nnno3)n2)N1

| conformer | shape | energy above the lowest (kcal/mol) |
| --- | --- | --- |
| 1 | C1-C2-O3-C4 176°; C2-O3-C4-C5 -89°; C5-C6-C7-C8 -166°; C6-C7-C9-C10 64°; N12-C13-C14-C15 -172° | 0.00 |
| 2 | C1-C2-O3-C4 68°; C2-O3-C4-C5 165°; C5-C6-C7-C8 -63°; C6-C7-C9-C10 -160°; N12-C13-C14-C15 174° | 0.07 |
| 3 | C1-C2-O3-C4 166°; C2-O3-C4-C5 50°; C5-C6-C7-C8 -167°; C6-C7-C9-C10 86°; N12-C13-C14-C15 4° | 0.48 |
| 4 | C1-C2-O3-C4 -179°; C2-O3-C4-C5 172°; C5-C6-C7-C8 -170°; C6-C7-C9-C10 -115°; N12-C13-C14-C15 -12° | 1.29 |
| 5 | C1-C2-O3-C4 -180°; C2-O3-C4-C5 173°; C5-C6-C7-C8 -170°; C6-C7-C9-C10 -120°; N12-C13-C14-C15 -98° | 2.56 |

## CCO[C@@H]1C[C@@H]([C@@H](C[N+](=O)[O-])c2cc(C)c(N)cc2C)C[C@@H]1Cl

| conformer | shape | energy above the lowest (kcal/mol) |
| --- | --- | --- |
| 1 | C1-C2-O3-C4 83°; C2-O3-C4-C5 -144°; C5-C6-C7-C8 -174°; C6-C7-C8-N9 -177°; C7-C8-N9-O10 -125° | 0.00 |
| 2 | C1-C2-O3-C4 175°; C2-O3-C4-C5 -176°; C5-C6-C7-C8 -178°; C6-C7-C8-N9 -174°; C7-C8-N9-O10 62° | 0.34 |
| 3 | C1-C2-O3-C4 67°; C2-O3-C4-C5 -100°; C5-C6-C7-C8 179°; C6-C7-C8-N9 -177°; C7-C8-N9-O10 -126° | 1.09 |
| 4 | C1-C2-O3-C4 69°; C2-O3-C4-C5 -99°; C5-C6-C7-C8 -179°; C6-C7-C8-N9 -72°; C7-C8-N9-O10 -52° | 1.66 |
| 5 | C1-C2-O3-C4 -96°; C2-O3-C4-C5 -166°; C5-C6-C7-C8 -179°; C6-C7-C8-N9 -174°; C7-C8-N9-O10 -118° | 2.39 |